**Computed electron affinities of radicals (gas phase, 298.15 K, from a machine-learned potential, ±0.5 kcal/mol)**

radical	anion	electron affinity (kcal/mol)
[O]c1cscc1S	[O-]c1cscc1S	55.1
Oc1cscc1[S]	Oc1cscc1[S-]	60.8
[CH2]C(=O)Oc1ccc2ccc(C#N)cc2n1	[CH2-]C(=O)Oc1ccc2ccc(C#N)cc2n1	62.8
[O]CCOC(=O)c1ccccc1	O=C(OCC[O-])c1ccccc1	50.8
CC1CO[C](C(N)=O)C1	CC1CO[C-](C(N)=O)C1	19.9
CC1COC(C([NH])=O)C1	CC1COC(C([NH-])=O)C1	69.1
[C]#CCC(F)F	[C-]#CCC(F)F	74.8
[CH2]C(=O)Cc1ccc(CN)s1	[CH2-]C(=O)Cc1ccc(CN)s1	49.1
CC(=O)[CH]c1ccc(CN)s1	CC(=O)[CH-]c1ccc(CN)s1	46.9
CC(=O)Cc1ccc(C[NH])s1	CC(=O)Cc1ccc(C[NH-])s1	31.4